A distorted molecule, calculated positions (Å) and forces (eV/Å, ±0.009). Atoms in the order of the SMILES, hydrogens last

N=C(Cc1ccc(C(F)(F)F)cc1)c1ccco1

Energy above the relaxed shape: 0.291 eV

28
positions, forces
N -2.910 -0.775 1.503 0.030 0.016 0.018
C -2.012 0.103 1.265 -0.032 0.001 -0.025
C -0.680 0.000 1.963 -0.039 -0.049 0.008
C 0.410 -0.490 1.040 0.202 -0.127 -0.217
C 0.224 -1.663 0.304 0.602 -1.193 -1.136
C 1.206 -2.201 -0.586 0.883 5.911 3.705
C 2.413 -1.422 -0.661 -0.946 -1.318 -0.439
C 3.462 -1.935 -1.600 0.098 0.105 0.023
F 4.601 -1.244 -1.519 0.075 0.001 -0.025
F 3.054 -1.875 -2.877 0.001 -0.010 0.007
F 3.757 -3.220 -1.357 -0.005 0.016 -0.009
C 2.613 -0.258 0.065 -0.245 -0.203 -0.031
C 1.609 0.202 0.912 -0.015 0.023 0.037
C -2.172 1.207 0.321 -0.014 -0.027 0.011
C -1.345 2.212 -0.082 -0.008 0.021 -0.022
C -2.074 2.975 -1.044 0.008 0.002 0.015
C -3.285 2.376 -1.152 0.022 -0.012 0.004
O -3.365 1.298 -0.332 -0.003 0.013 -0.007
H -3.742 -0.586 0.945 -0.005 0.005 -0.007
H -0.814 -0.701 2.786 0.004 0.009 0.001
H -0.400 0.968 2.380 0.012 -0.008 -0.009
H -0.706 -2.207 0.401 -0.097 0.071 0.098
H 1.072 -3.039 -1.105 -0.523 -3.193 -1.977
H 3.541 0.286 -0.029 0.000 -0.043 -0.026
H 1.768 1.108 1.483 0.000 -0.003 -0.004
H -0.337 2.378 0.255 0.010 0.001 0.002
H -1.742 3.845 -1.581 -0.006 -0.008 0.003
H -4.159 2.582 -1.741 -0.010 0.000 0.000